Computed isomers (isolated molecules, 298.15 K, ±1.3 kJ/mol)

C7H9ClO3

| isomer | enthalpy above the lowest of these (kJ/mol) |
| --- | --- |
| O=C[C@@H](/C=C\CC(=O)O)CCl | 0 |
| OC(O)(CCl)Cc1ccco1 | 6 |
| COC(=O)/C=C/C(=O)CCCl | 14 |
| COC(=O)CC(=O)/C=C/CCl | 21 |
| CC(=O)CC(=O)/C=C/[C@@H](O)Cl | 37 |
| CO[C@@](O)(Cl)Cc1ccco1 | 41 |
| C=CO[C@@H](/C=C/C(=O)O)CCl | 62 |
| C=C[C@@H](Cl)O/C=C\CC(=O)O | 64 |
| CO[C@@](O)(CCl)c1ccco1 | 65 |
| C=CO[C@@H](/C=C/CCl)C(=O)O | 81 |
| C=C[C@@H](O/C=C/CCl)C(=O)O | 84 |
| C=CO[C@@H](/C=C/Cl)OC(C)=O | 87 |

C12H15NO2

| isomer | enthalpy above the lowest of these (kJ/mol) |
| --- | --- |
| CO/C(CCc1ccccc1)=N/CC=O | 0 |
| CO/C(CCc1ccccc1)=N\CC=O | 20 |

C12H20BF3O3S

| isomer | enthalpy above the lowest of these (kJ/mol) |
| --- | --- |
| OCC[C@@H]1SC[C@@H]2C[C@@H](B(O)O)CC[C@H]2[C@@H]1C(F)(F)F | 0 |
| OCC[C@@H]1SC[C@@H]2C[C@H](B(O)O)CC[C@H]2[C@@H]1C(F)(F)F | 10 |
| OCC[C@@H]1SC[C@@H]2C[C@@H](B(O)O)CC[C@H]2[C@H]1C(F)(F)F | 20 |
| OCC[C@@H]1SC[C@@H]2C[C@@H](B(O)O)CC[C@@H]2[C@H]1C(F)(F)F | 26 |